Bond dissociation enthalpies (calculated, isolated molecules, 298.15 K, machine-learned potential, ±0.019 eV)

NCC=NCC1CC1

{"bond": "C-N", "radicals_formed": "[N]=CCN + [CH2]C1CC1", "bond_dissociation_enthalpy_ev": 3.163}
{"bond": "C-N", "radicals_formed": "[NH2] + [CH2]C=NCC1CC1", "bond_dissociation_enthalpy_ev": 3.262}
{"bond": "C-H", "radicals_formed": "N[CH]C=NCC1CC1 + [H]", "bond_dissociation_enthalpy_ev": 3.297}
{"bond": "C-C", "radicals_formed": "[CH2]N + [CH]=NCC1CC1", "bond_dissociation_enthalpy_ev": 3.611}
{"bond": "C-H", "radicals_formed": "NCC=N[CH]C1CC1 + [H]", "bond_dissociation_enthalpy_ev": 3.654}
{"bond": "C-C", "radicals_formed": "[CH2]N=CCN + [CH]1CC1", "bond_dissociation_enthalpy_ev": 3.808}
{"bond": "C-H", "radicals_formed": "NC[C]=NCC1CC1 + [H]", "bond_dissociation_enthalpy_ev": 4.194}
{"bond": "N-H", "radicals_formed": "[NH]CC=NCC1CC1 + [H]", "bond_dissociation_enthalpy_ev": 4.339}
{"bond": "C-H", "radicals_formed": "NCC=NC[C]1CC1 + [H]", "bond_dissociation_enthalpy_ev": 4.655}
{"bond": "C-H", "radicals_formed": "NCC=NCC1[CH]C1 + [H]", "bond_dissociation_enthalpy_ev": 4.719}

NCC=NCCN

{"bond": "C-C", "radicals_formed": "[CH2]N=CCN + [CH2]N", "bond_dissociation_enthalpy_ev": 3.148}
{"bond": "C-N", "radicals_formed": "[NH2] + [CH2]C=NCCN", "bond_dissociation_enthalpy_ev": 3.249}
{"bond": "C-H", "radicals_formed": "N[CH]C=NCCN + [H]", "bond_dissociation_enthalpy_ev": 3.280}
{"bond": "C-N", "radicals_formed": "[N]=CCN + [CH2]CN", "bond_dissociation_enthalpy_ev": 3.339}
{"bond": "C-C", "radicals_formed": "[CH2]N + [CH]=NCCN", "bond_dissociation_enthalpy_ev": 3.629}
{"bond": "C-N", "radicals_formed": "[CH2]CN=CCN + [NH2]", "bond_dissociation_enthalpy_ev": 3.779}
{"bond": "C-H", "radicals_formed": "NC[CH]N=CCN + [H]", "bond_dissociation_enthalpy_ev": 3.827}
{"bond": "C-H", "radicals_formed": "N[CH]CN=CCN + [H]", "bond_dissociation_enthalpy_ev": 4.034}
{"bond": "C-H", "radicals_formed": "NC[C]=NCCN + [H]", "bond_dissociation_enthalpy_ev": 4.221}
{"bond": "N-H", "radicals_formed": "[NH]CC=NCCN + [H]", "bond_dissociation_enthalpy_ev": 4.333}
{"bond": "N-H", "radicals_formed": "[NH]CCN=CCN + [H]", "bond_dissociation_enthalpy_ev": 4.374}

NCC=NCCO

{"bond": "C-N", "radicals_formed": "[NH2] + [CH2]C=NCCO", "bond_dissociation_enthalpy_ev": 3.241}
{"bond": "C-H", "radicals_formed": "N[CH]C=NCCO + [H]", "bond_dissociation_enthalpy_ev": 3.271}
{"bond": "C-C", "radicals_formed": "[CH2]N=CCN + [CH2]O", "bond_dissociation_enthalpy_ev": 3.355}
{"bond": "C-N", "radicals_formed": "[N]=CCN + [CH2]CO", "bond_dissociation_enthalpy_ev": 3.357}
{"bond": "C-C", "radicals_formed": "[CH2]N + [CH]=NCCO", "bond_dissociation_enthalpy_ev": 3.635}
{"bond": "C-H", "radicals_formed": "NCC=N[CH]CO + [H]", "bond_dissociation_enthalpy_ev": 3.790}
{"bond": "C-H", "radicals_formed": "NCC=NC[CH]O + [H]", "bond_dissociation_enthalpy_ev": 4.116}
{"bond": "C-O", "radicals_formed": "[CH2]CN=CCN + [OH]", "bond_dissociation_enthalpy_ev": 4.171}
{"bond": "C-H", "radicals_formed": "NC[C]=NCCO + [H]", "bond_dissociation_enthalpy_ev": 4.215}
{"bond": "N-H", "radicals_formed": "[NH]CC=NCCO + [H]", "bond_dissociation_enthalpy_ev": 4.360}
{"bond": "O-H", "radicals_formed": "NCC=NCC[O] + [H]", "bond_dissociation_enthalpy_ev": 4.634}

NCCC=NCBr

{"bond": "C-Br", "radicals_formed": "[CH2]N=CCCN + [Br]", "bond_dissociation_enthalpy_ev": 2.501}
{"bond": "C-C", "radicals_formed": "[CH2]N + [CH2]C=NCBr", "bond_dissociation_enthalpy_ev": 3.097}
{"bond": "C-N", "radicals_formed": "[N]=CCCN + [CH2]Br", "bond_dissociation_enthalpy_ev": 3.183}
{"bond": "C-N", "radicals_formed": "[NH2] + [CH2]CC=NCBr", "bond_dissociation_enthalpy_ev": 3.739}
{"bond": "C-H", "radicals_formed": "NCCC=N[CH]Br + [H]", "bond_dissociation_enthalpy_ev": 3.747}
{"bond": "C-H", "radicals_formed": "NC[CH]C=NCBr + [H]", "bond_dissociation_enthalpy_ev": 3.814}
{"bond": "C-H", "radicals_formed": "N[CH]CC=NCBr + [H]", "bond_dissociation_enthalpy_ev": 3.917}
{"bond": "C-C", "radicals_formed": "[CH2]CN + [CH]=NCBr", "bond_dissociation_enthalpy_ev": 4.026}
{"bond": "C-H", "radicals_formed": "NCC[C]=NCBr + [H]", "bond_dissociation_enthalpy_ev": 4.205}
{"bond": "N-H", "radicals_formed": "[NH]CCC=NCBr + [H]", "bond_dissociation_enthalpy_ev": 4.380}